# Calculated conformers (isolated molecules, atoms numbered as in the SMILES, hydrogens last, from a machine-learned potential, ±0.4 kJ/mol)

## FC(F)(F)O/C=C/C=C\C=C\Cc1ccccc1

{"conformer": "1", "shape": "F1-C2-O5-C6 180°; C2-O5-C6-C7 -172°; C6-C7-C8-C9 -180°; C8-C9-C10-C11 179°; C10-C11-C12-C13 -121°", "delta_e_kj_per_mol": 0.00}
{"conformer": "2", "shape": "F1-C2-O5-C6 179°; C2-O5-C6-C7 171°; C6-C7-C8-C9 179°; C8-C9-C10-C11 -179°; C10-C11-C12-C13 -118°", "delta_e_kj_per_mol": 0.04}
{"conformer": "3", "shape": "F1-C2-O5-C6 180°; C2-O5-C6-C7 179°; C6-C7-C8-C9 179°; C8-C9-C10-C11 -179°; C10-C11-C12-C13 121°", "delta_e_kj_per_mol": 0.50}
{"conformer": "4", "shape": "F1-C2-O5-C6 61°; C2-O5-C6-C7 1°; C6-C7-C8-C9 -179°; C8-C9-C10-C11 179°; C10-C11-C12-C13 119°", "delta_e_kj_per_mol": 4.95}
{"conformer": "5", "shape": "F1-C2-O5-C6 60°; C2-O5-C6-C7 -166°; C6-C7-C8-C9 39°; C8-C9-C10-C11 -174°; C10-C11-C12-C13 -3°", "delta_e_kj_per_mol": 7.65}

## COC(=O)CCC(=O)[S@@](C)=O

{"conformer": "1", "shape": "C1-O2-C3-O4 0°; O2-C3-C5-C6 176°; C3-C5-C6-C7 -64°; C5-C6-C7-O8 -23°; C6-C7-S9-C10 -110°", "delta_e_kj_per_mol": 0.00}
{"conformer": "2", "shape": "C1-O2-C3-O4 0°; O2-C3-C5-C6 -172°; C3-C5-C6-C7 68°; C5-C6-C7-O8 10°; C6-C7-S9-C10 -127°", "delta_e_kj_per_mol": 6.16}
{"conformer": "3", "shape": "C1-O2-C3-O4 -2°; O2-C3-C5-C6 -17°; C3-C5-C6-C7 -62°; C5-C6-C7-O8 -12°; C6-C7-S9-C10 -113°", "delta_e_kj_per_mol": 9.73}
{"conformer": "4", "shape": "C1-O2-C3-O4 2°; O2-C3-C5-C6 24°; C3-C5-C6-C7 62°; C5-C6-C7-O8 1°; C6-C7-S9-C10 -125°", "delta_e_kj_per_mol": 11.30}
{"conformer": "5", "shape": "C1-O2-C3-O4 -1°; O2-C3-C5-C6 172°; C3-C5-C6-C7 172°; C5-C6-C7-O8 -6°; C6-C7-S9-C10 -127°", "delta_e_kj_per_mol": 11.66}

## OB(O)[C@@]12CCCC[C@@H]1NCC2

{"conformer": "1", "shape": "H13-O1-B2-O3 -1°; O1-B2-O3-H14 -179°; O1-B2-C4-C5 34°; B2 on C4 axial; C12 on C4 equatorial; N10 on C9 axial", "delta_e_kj_per_mol": 0.00}
{"conformer": "2", "shape": "H13-O1-B2-O3 0°; O1-B2-O3-H14 2°; O1-B2-C4-C5 20°; B2 on C4 axial; C12 on C4 equatorial; N10 on C9 axial", "delta_e_kj_per_mol": 10.84}
{"conformer": "3", "shape": "H13-O1-B2-O3 2°; O1-B2-O3-H14 0°; O1-B2-C4-C5 -156°; B2 on C4 axial; C12 on C4 equatorial; N10 on C9 axial", "delta_e_kj_per_mol": 11.22}

## OB(O)[C@@]12CCCC[C@H]1NCC2

{"conformer": "1", "shape": "H13-O1-B2-O3 179°; O1-B2-O3-H14 -1°; O1-B2-C4-C5 -155°; B2 on C4 axial; C12 on C4 equatorial; N10 on C9 equatorial; hydrogen bond O1-H···N10 1.87 Å", "delta_e_kj_per_mol": 0.00}
{"conformer": "2", "shape": "H13-O1-B2-O3 -1°; O1-B2-O3-H14 179°; O1-B2-C4-C5 26°; hydrogen bond O3-H···N10 1.88 Å", "delta_e_kj_per_mol": 23.54}
{"conformer": "3", "shape": "H13-O1-B2-O3 0°; O1-B2-O3-H14 -1°; O1-B2-C4-C5 -154°; B2 on C4 axial; C12 on C4 equatorial; N10 on C9 equatorial; hydrogen bond N10-H···O1 2.25 Å", "delta_e_kj_per_mol": 39.79}

## O=C(O)C1C=CNC=C1

{"conformer": "1", "shape": "O1-C2-O3-H10 -1°; O1-C2-C4-C5 122°", "delta_e_kj_per_mol": 0.00}
{"conformer": "2", "shape": "O1-C2-O3-H10 -178°; O1-C2-C4-C5 -80°", "delta_e_kj_per_mol": 6.81}
{"conformer": "3", "shape": "O1-C2-O3-H10 179°; O1-C2-C4-C5 116°", "delta_e_kj_per_mol": 9.66}

## O=C1O[C@@H](Cl)C[C@H]1Cc1ccccc1

{"conformer": "1", "shape": "C6-C7-C8-C9 -63°; C7-C8-C9-C10 105°", "delta_e_kj_per_mol": 0.00}
{"conformer": "2", "shape": "C6-C7-C8-C9 54°; C7-C8-C9-C10 80°", "delta_e_kj_per_mol": 4.16}
{"conformer": "3", "shape": "C6-C7-C8-C9 49°; C7-C8-C9-C10 83°", "delta_e_kj_per_mol": 4.71}
{"conformer": "4", "shape": "C6-C7-C8-C9 -65°; C7-C8-C9-C10 -77°", "delta_e_kj_per_mol": 5.87}
{"conformer": "5", "shape": "C6-C7-C8-C9 -178°; C7-C8-C9-C10 82°", "delta_e_kj_per_mol": 8.82}